# Reaction thermochemistry, calculated (isolated molecules, 298.15 K, machine-learned potential, ±3 kJ/mol)

reaction	type	ΔH (kJ/mol)	Gibbs energy of reaction (kJ/mol)
COc1ccc(C(O)C(O)CF)cc1 + methane, C -> fluoromethane, CF + COc1ccc(C(O)C(C)O)cc1	exchange of groups with methane	20.0	12.9
COc1ccc(C(O)C(O)CF)cc1 -> COc1ccc(C=C(O)CF)cc1 + water, O	loss of water	26.7	-22.4
COc1ccc(C(O)C(O)CF)cc1 + chlorine, ClCl -> COc1ccc(C(O)C(O)CF)c(Cl)c1 + hydrogen chloride, Cl	chlorination of the aromatic ring	-119.0	-116.1
COc1ccc(C(O)C(O)CF)cc1 -> COc1ccc(C(O)C=CF)cc1 + water, O	loss of water	57.3	7.5
CC(=O)NC1CC(CN)OC1=O + chlorine, ClCl -> CC(=O)NC1CC(C(N)Cl)OC1=O + hydrogen chloride, Cl	chlorination of a saturated carbon	-139.8	-136.3
CC(=O)NC1CC(CN)OC1=O + methane, C -> ethane, CC + NCC1CC(NC=O)C(=O)O1	exchange of groups with methane	37.6	37.1
CC(=O)NC1CC(CN)OC1=O + methane, C -> CC(=O)NC1CC(C)OC1=O + methylamine, CN	exchange of groups with methane	20.3	11.8
CC(=O)NC1CC(CN)OC1=O + water, O -> acetic acid, CC(=O)O + NCC1CC(N)C(=O)O1	hydrolysis of the C(=O)-N bond	22.8	17.1